Calculated positions (Å) and forces (eV/Å, ±0.009), distorted molecules. Atoms in the order of the SMILES, hydrogens last

O=C(CCC(=O)c1ccc(Cl)cc1)B(O)O

Energy above the relaxed shape: 9.01 eV

atom x y z Fx Fy Fz
O1 -0.21 -1.00 2.70 -11.92 -2.25 1.37
C2 0.88 -0.81 2.60 12.57 4.76 -3.12
C3 1.42 0.61 1.89 -20.95 2.22 9.77
C4 0.20 0.94 0.82 5.48 4.92 5.00
C5 0.23 0.04 -0.22 1.61 0.32 -4.74
O6 1.08 -0.86 -0.30 -2.38 1.04 -0.32
C7 -0.59 0.62 -1.51 3.02 -9.62 -0.17
C8 -1.47 1.55 -1.74 0.20 4.92 8.28
C9 -2.39 1.82 -2.67 1.42 -1.68 -4.52
C10 -2.13 0.91 -3.77 -1.98 -0.94 0.99
Cl11 -3.29 0.97 -5.21 1.69 -0.08 1.51
C12 -1.30 -0.36 -3.53 -5.57 5.30 -4.37
C13 -0.65 -0.56 -2.44 3.44 0.20 0.93
B14 1.96 -1.86 3.05 -1.19 0.99 0.51
O15 3.21 -1.59 3.28 1.85 3.07 -1.43
O16 1.42 -2.91 3.56 1.21 -3.46 1.26
H17 2.16 0.44 1.55 17.11 -3.18 -7.98
H18 1.36 1.34 2.77 0.48 -0.78 -1.54
H19 0.68 2.04 0.62 -1.54 -2.41 -0.95
H20 -0.72 1.19 1.25 -1.45 -0.09 0.92
H21 -1.42 2.22 -0.60 -0.61 -1.02 -3.55
H22 -2.80 2.81 -2.69 -0.91 -0.11 -0.35
H23 -1.33 -1.00 -4.36 0.02 -1.16 -1.14
H24 -0.04 -1.45 -2.83 0.10 0.95 2.90
H25 3.80 -2.18 3.64 1.13 -1.76 0.96
H26 0.51 -2.87 3.48 -2.82 -0.16 -0.23

Nc1ccc([C@H](CC=O)CCC(=O)O)cc1

Energy above the relaxed shape: 8.72 eV

atom x y z Fx Fy Fz
N1 3.80 -1.74 1.97 4.09 -0.93 0.98
C2 2.68 -1.09 1.38 4.22 2.54 6.18
C3 2.43 -1.60 0.24 -8.17 3.14 -7.17
C4 1.25 -0.88 -0.52 3.65 -0.20 3.92
C5 0.71 0.28 0.14 -1.95 -5.33 -9.68
C6 -0.44 0.74 -0.72 -0.41 5.80 9.33
C7 -0.30 2.46 -0.78 1.93 -3.79 -4.01
C8 -1.33 2.90 -1.78 -1.77 5.57 4.55
O9 -2.03 3.92 -1.43 1.50 -2.93 -1.56
C10 -1.79 0.41 0.10 4.20 21.87 -4.90
C11 -2.15 -0.72 0.30 -5.58 -20.20 1.12
C12 -2.69 -1.58 -1.04 2.62 9.43 -4.08
O13 -2.73 -0.87 -2.16 -0.36 -4.01 4.79
O14 -2.88 -2.80 -0.92 0.14 -2.04 3.73
C15 1.08 0.67 1.30 2.15 2.59 7.81
C16 2.12 0.11 2.03 -0.87 -4.12 -5.29
H17 4.32 -1.23 2.75 -1.14 -0.82 -1.58
H18 4.61 -2.28 1.33 -3.45 2.25 2.04
H19 2.93 -2.25 -0.33 1.83 -2.51 -1.10
H20 0.94 -1.10 -1.52 0.04 -0.34 -0.12
H21 -0.60 0.50 -1.63 -0.01 -2.41 -5.98
H22 -0.18 2.97 0.14 -0.88 0.52 0.93
H23 0.74 2.64 -1.31 -1.74 -0.57 0.82
H24 -1.55 2.50 -2.73 0.21 -1.20 -1.28
H25 -1.72 1.09 1.04 -0.12 -1.20 -1.18
H26 -2.56 1.10 -0.62 1.31 -1.91 2.05
H27 -1.38 -1.40 0.72 -0.13 0.14 -0.14
H28 -2.99 -0.92 0.93 -0.71 0.34 0.94
H29 -3.12 -3.19 -1.70 -0.97 -1.43 -3.30
H30 0.57 1.41 1.89 -0.37 0.65 -0.51
H31 2.48 0.35 2.95 0.73 1.11 2.70